# Reaction thermochemistry (calculated, gas phase, 298.15 K, from a machine-learned potential, ±0.7 kcal/mol)

reaction: type | ΔH (kcal/mol) | ΔG (kcal/mol)
- N#CC1CCCC1N + O -> NC(=O)C1CCCC1N: addition of water to the C≡N bond | -19.1 | -7.4
- CC(=O)CNC(=O)c1cccc(C(C)(C)C)c1 + O[N+](=O)[O-] -> CC(=O)CNC(=O)c1ccc([N+](=O)[O-])c(C(C)(C)C)c1 + O: nitration of the aromatic ring with nitric acid | -23.2 | -21.6
- N=C(COc1ccccc1)OCN + [H][H] -> NCOC(N)COc1ccccc1: hydrogenation of the C=N bond | -10.6 | -2.1
- CC(=O)Nc1cscn1 + O -> CC(=O)O + Nc1cscn1: hydrolysis of the C(=O)-N bond | 4.0 | 2.6
- CC#CNC(=S)NC + ClCl -> CC#CNC(=S)NCCl + Cl: chlorination of a saturated carbon | -27.0 | -26.6
- CSc1ncc(S)cn1 + O[N+](=O)[O-] -> CSc1ncc(S)c([N+](=O)[O-])n1 + O: nitration of the aromatic ring with nitric acid | -25.4 | -23.6